Computed conformers (isolated molecules, atoms numbered as in the SMILES, hydrogens last, from a machine-learned potential, ±0.1 kcal/mol)

CC(=O)N/C=C/C=C/c1ccncc1:

conformer	shape	ΔE (kcal/mol)
1	C1-C2-N4-C5 -180°; C2-N4-C5-C6 -179°; C5-C6-C7-C8 -179°; C7-C8-C9-C10 180°	0.00
2	C1-C2-N4-C5 0°; C2-N4-C5-C6 -180°; C5-C6-C7-C8 179°; C7-C8-C9-C10 -5°	1.39
3	C1-C2-N4-C5 178°; C2-N4-C5-C6 1°; C5-C6-C7-C8 -180°; C7-C8-C9-C10 2°	1.72
4	C1-C2-N4-C5 -180°; C2-N4-C5-C6 -178°; C5-C6-C7-C8 28°; C7-C8-C9-C10 -169°	3.23
5	C1-C2-N4-C5 -1°; C2-N4-C5-C6 -175°; C5-C6-C7-C8 31°; C7-C8-C9-C10 14°	4.54

CC(=O)N/C=C\C=C/c1ccncc1:

conformer	shape	ΔE (kcal/mol)
1	C1-C2-N4-C5 -174°; C2-N4-C5-C6 172°; C5-C6-C7-C8 -41°; C7-C8-C9-C10 152°	0.00
2	C1-C2-N4-C5 -177°; C2-N4-C5-C6 174°; C5-C6-C7-C8 -42°; C7-C8-C9-C10 154°	0.21
3	C1-C2-N4-C5 -178°; C2-N4-C5-C6 -177°; C5-C6-C7-C8 -172°; C7-C8-C9-C10 36°	0.22
4	C1-C2-N4-C5 -1°; C2-N4-C5-C6 175°; C5-C6-C7-C8 171°; C7-C8-C9-C10 145°	1.42